Computed conformers (isolated molecules, atoms numbered as in the SMILES, hydrogens last, machine-learned potential, ±0.4 kJ/mol)

CC(=O)NCC(=O)C[C@H](O)c1ccc(N)cc1:

conformer: shape | ΔE (kJ/mol)
1: C1-C2-N4-C5 -169°; C2-N4-C5-C6 139°; N4-C5-C6-O7 8°; C5-C6-C8-C9 105°; C6-C8-C9-O10 69°; hydrogen bond O10-H···O7 2.09 Å | 0.00
2: C1-C2-N4-C5 -180°; C2-N4-C5-C6 102°; N4-C5-C6-O7 141°; C5-C6-C8-C9 117°; C6-C8-C9-O10 63°; hydrogen bond O10-H···O7 1.98 Å | 1.42
3: C1-C2-N4-C5 177°; C2-N4-C5-C6 -174°; N4-C5-C6-O7 0°; C5-C6-C8-C9 112°; C6-C8-C9-O10 67°; hydrogen bond O10-H···O7 2.03 Å | 1.95
4: C1-C2-N4-C5 170°; C2-N4-C5-C6 -63°; N4-C5-C6-O7 -28°; C5-C6-C8-C9 -69°; C6-C8-C9-O10 -56°; hydrogen bond O10-H···O3 1.91 Å | 3.28
5: C1-C2-N4-C5 -177°; C2-N4-C5-C6 166°; N4-C5-C6-O7 -1°; C5-C6-C8-C9 51°; C6-C8-C9-O10 179° | 10.40

NC(=O)[C@]12CCOC[C@]1(/N=C/c1ccnc3c(O)cccc13)CC2:

1: H25-N1-C2-O3 168°; N1-C2-C4-C5 -55°; C8-C9-N10-C11 -63°; N10-C11-C12-C13 -20°; C16-C17-O18-H36 0°; C2 on C4 axial; C24 on C4 equatorial; N10 on C9 axial; C23 on C9 equatorial; hydrogen bond O18-H···N15 2.05 Å | 0.00
2: H25-N1-C2-O3 10°; N1-C2-C4-C5 -55°; C8-C9-N10-C11 -70°; N10-C11-C12-C13 165°; C16-C17-O18-H36 0°; C2 on C4 axial; C24 on C4 equatorial; N10 on C9 axial; C23 on C9 equatorial; hydrogen bond O18-H···N15 2.05 Å | 0.66
3: H25-N1-C2-O3 -9°; N1-C2-C4-C5 39°; C8-C9-N10-C11 -74°; N10-C11-C12-C13 8°; C16-C17-O18-H36 0°; hydrogen bond N1-H···O7 1.88 Å; hydrogen bond O18-H···N15 2.05 Å | 1.53
4: H25-N1-C2-O3 -8°; N1-C2-C4-C5 39°; C8-C9-N10-C11 -78°; N10-C11-C12-C13 -15°; C16-C17-O18-H36 0°; hydrogen bond N1-H···O7 1.88 Å; hydrogen bond O18-H···N15 2.05 Å | 1.93
5: H25-N1-C2-O3 6°; N1-C2-C4-C5 -42°; C8-C9-N10-C11 -69°; N10-C11-C12-C13 12°; C16-C17-O18-H36 0°; hydrogen bond O18-H···N15 2.05 Å | 4.87

NC(=O)[C@]12CCOC[C@]1(/N=C\c1ccnc3c(O)cccc13)CC2:

1: H25-N1-C2-O3 -164°; N1-C2-C4-C5 -36°; C8-C9-N10-C11 -56°; N10-C11-C12-C13 -52°; C16-C17-O18-H36 0°; hydrogen bond O18-H···N15 2.06 Å | 0.00
2: H25-N1-C2-O3 -11°; N1-C2-C4-C5 -37°; C8-C9-N10-C11 -57°; N10-C11-C12-C13 -41°; C16-C17-O18-H36 0°; hydrogen bond O18-H···N15 2.06 Å | 0.00
3: H25-N1-C2-O3 -169°; N1-C2-C4-C5 -41°; C8-C9-N10-C11 -92°; N10-C11-C12-C13 48°; C16-C17-O18-H36 0°; hydrogen bond O18-H···N15 2.06 Å | 1.12
4: H25-N1-C2-O3 -157°; N1-C2-C4-C5 34°; C8-C9-N10-C11 -57°; N10-C11-C12-C13 -64°; C16-C17-O18-H36 0°; hydrogen bond N1-H···O7 1.89 Å; hydrogen bond O18-H···N15 2.07 Å | 1.38